Relaxed molecules, calculated positions (Å). Atoms in the order of the SMILES, hydrogens last

atom x y z
C1 3.452 -0.127 1.470
C2 2.004 0.053 1.129
C3 1.518 -0.283 -0.076
C4 0.123 -0.200 -0.536
C5 -0.133 0.240 -1.841
C6 -1.427 0.331 -2.326
C7 -2.472 -0.039 -1.492
N8 -3.847 0.052 -1.995
O9 -4.749 -0.274 -1.240
O10 -4.005 0.449 -3.141
C11 -2.259 -0.503 -0.204
C12 -0.956 -0.586 0.267
C13 1.163 0.663 2.202
Cl14 0.804 -0.536 3.498
H15 3.554 -0.762 2.351
H16 3.999 -0.582 0.649
H17 3.914 0.833 1.710
H18 2.228 -0.638 -0.816
H19 0.696 0.520 -2.477
H20 -1.637 0.678 -3.325
H21 -3.099 -0.799 0.403
H22 -0.775 -0.980 1.257
H23 0.207 1.022 1.837
H24 1.694 1.472 2.695

Bonds of each atom but hydrogen, with their lengths:
C1: C2 1.498, H15 1.091, H16 1.086, H17 1.092
C2: C1 1.498, C3 1.342, C13 1.494
C3: C2 1.342, C4 1.471, H18 1.085
C4: C3 1.471, C5 1.401, C12 1.399
C5: C4 1.401, C6 1.385, H19 1.082
C6: C5 1.385, C7 1.387, H20 1.078
C7: C6 1.387, N8 1.467, C11 1.385
N8: C7 1.467, O9 1.221, O10 1.223
O9: N8 1.221
O10: N8 1.223
C11: C7 1.385, C12 1.388, H21 1.078
C12: C4 1.399, C11 1.388, H22 1.081
C13: C2 1.494, Cl14 1.802, H23 1.084, H24 1.086
Cl14: C13 1.802

Double bonds: C2=C3, N8=O9
Aromatic bonds: C4:C5, C4:C12, C5:C6, C6:C7, C7:C11, C11:C12

SMILES: C/C(=C/c1ccc([N+](=O)[O-])cc1)CCl

atom x y z
C1 0.670 0.270 2.621
N2 1.846 -0.570 2.670
C3 3.019 0.125 3.168
C4 2.086 -1.306 1.503
C5 1.273 -1.409 0.473
C6 0.444 -1.583 -0.526
C7 0.429 -0.738 -1.776
C8 -0.880 -0.005 -1.926
C9 -1.874 -0.478 -2.780
C10 -3.094 0.182 -2.888
C11 -3.335 1.326 -2.137
C12 -2.349 1.806 -1.280
C13 -1.134 1.142 -1.174
H14 0.769 1.075 1.879
H15 -0.196 -0.331 2.354
H16 0.508 0.713 3.602
H17 2.815 0.503 4.168
H18 3.856 -0.569 3.225
H19 3.309 0.968 2.527
H20 3.026 -1.845 1.499
H21 -0.311 -2.364 -0.468
H22 1.257 -0.031 -1.735
H23 0.582 -1.378 -2.648
H24 -1.687 -1.365 -3.372
H25 -3.853 -0.196 -3.558
H26 -4.281 1.842 -2.221
H27 -2.529 2.699 -0.696
H28 -0.370 1.514 -0.502

Bonds of each atom but hydrogen, with their lengths:
C1: N2 1.446, H14 1.099, H15 1.087, H16 1.089
N2: C1 1.446, C3 1.452, C4 1.400
C3: N2 1.452, H17 1.088, H18 1.089, H19 1.098
C4: N2 1.400, C5 1.316, H20 1.084
C5: C4 1.316, C6 1.310
C6: C5 1.310, C7 1.509, H21 1.088
C7: C6 1.509, C8 1.508, H22 1.090, H23 1.092
C8: C7 1.508, C9 1.393, C13 1.395
C9: C8 1.393, C10 1.391, H24 1.083
C10: C9 1.391, C11 1.390, H25 1.081
C11: C10 1.390, C12 1.392, H26 1.081
C12: C11 1.392, C13 1.389, H27 1.082
C13: C8 1.395, C12 1.389, H28 1.083

Double bonds: C4=C5, C5=C6
Aromatic bonds: C8:C9, C8:C13, C9:C10, C10:C11, C11:C12, C12:C13

SMILES: CN(C)C=C=CCc1ccccc1

atom x y z
C1 -1.399 -2.093 1.225
C2 -1.840 -0.988 0.260
Si3 -0.857 -0.973 -1.328
C4 0.974 -0.694 -0.977
C5 1.204 0.611 -0.283
C6 1.272 1.863 -0.832
C7 1.439 2.892 0.138
C8 1.489 2.406 1.413
S9 1.336 0.699 1.432
H10 -0.370 -1.943 1.552
H11 -1.456 -3.075 0.753
H12 -2.023 -2.116 2.117
H13 -1.748 -0.011 0.739
H14 -2.896 -1.109 0.006
H15 -1.017 -2.272 -2.022
H16 -1.324 0.106 -2.227
H17 1.359 -1.525 -0.382
H18 1.521 -0.709 -1.922
H19 1.207 2.039 -1.895
H20 1.521 3.941 -0.101
H21 1.609 2.952 2.332

Bonds of each atom but hydrogen, with their lengths:
C1: C2 1.532, H10 1.090, H11 1.091, H12 1.089
C2: C1 1.532, Si3 1.868, H13 1.092, H14 1.093
Si3: C2 1.868, C4 1.885, H15 1.481, H16 1.480
C4: Si3 1.885, C5 1.496, H17 1.092, H18 1.092
C5: C4 1.496, C6 1.369, S9 1.722
C6: C5 1.369, C7 1.424, H19 1.079
C7: C6 1.424, C8 1.365, H20 1.079
C8: C7 1.365, S9 1.714, H21 1.076
S9: C5 1.722, C8 1.714

Aromatic bonds: C5:C6, C5:S9, C6:C7, C7:C8, C8:S9

SMILES: CC[SiH2]Cc1cccs1

atom x y z
C1 2.424 2.765 -0.086
C2 1.994 1.676 0.199
C3 1.465 0.348 0.514
C4 0.926 -0.316 -0.723
C5 -0.285 -0.854 -0.892
P6 -1.598 -0.889 0.299
O7 -1.338 -0.314 1.616
O8 -2.849 -0.224 -0.435
O9 -1.981 -2.424 0.249
H10 2.802 3.728 -0.320
H11 0.702 0.414 1.286
H12 2.280 -0.265 0.907
H13 1.616 -0.353 -1.559
H14 -0.526 -1.307 -1.847
H15 -2.992 0.670 -0.115
H16 -2.642 -2.661 0.907

Bonds of each atom but hydrogen, with their lengths:
C1: C2 1.205, H10 1.061
C2: C1 1.205, C3 1.464
C3: C2 1.464, C4 1.504, H11 1.087, H12 1.093
C4: C3 1.504, C5 1.336, H13 1.085
C5: C4 1.336, P6 1.773, H14 1.084
P6: C5 1.773, O7 1.460, O8 1.596, O9 1.583
O7: P6 1.460
O8: P6 1.596, H15 0.960
O9: P6 1.583, H16 0.962

Double bonds: C4=C5, P6=O7
Triple bond: C1#C2

SMILES: C#CC/C=C\P(=O)(O)O